Computed acidities (gas phase, 298.15 K, machine-learned potential, ±0.6 kcal/mol)

**CC(C)c1cccc(C(=O)NCN(C)C)c1**

| ion formed | atom | deprotonation enthalpy (kcal/mol) |
| --- | --- | --- |
| CC(C)c1cccc(C(=O)[N-]CN(C)C)c1 | N | 351.0 |

**CC(C)c1cccc(C(=O)NCO)c1**

| ion formed | atom | deprotonation enthalpy (kcal/mol) |
| --- | --- | --- |
| CC(C)c1cccc(C(=O)[N-]CO)c1 | N | 346.9 |
| CC(C)c1cccc(C(=O)NC[O-])c1 | O | 359.8 |

**CC(C)c1cccc(C(=O)NCS(C)(=O)=O)c1**

| ion formed | atom | deprotonation enthalpy (kcal/mol) |
| --- | --- | --- |
| CC(C)c1cccc(C(=O)[N-]CS(C)(=O)=O)c1 | N | 336.9 |
| [CH2-]S(=O)(=O)CNC(=O)c1cccc(C(C)C)c1 | C | 358.3 |
| CC(C)c1cccc(C(=O)N[CH-]S(C)(=O)=O)c1 | C | 359.1 |